# Reaction thermochemistry, calculated (gas phase, 298.15 K, ±3 kJ/mol)

reaction: reaction enthalpy (kJ/mol), ΔG (kJ/mol)
- NCc1nc(C=O)c[nH]1 + C (methane) → CN (methylamine) + Cc1nc(C=O)c[nH]1: 24, 14
- NCc1nc(C=O)c[nH]1 + [H][H] (hydrogen) → NCc1nc(CO)c[nH]1: -60, -25
- NCc1nc(C=O)c[nH]1 + ClCl (chlorine) → NC(Cl)c1nc(C=O)c[nH]1 + Cl (hydrogen chloride): -131, -128
- NCc1nc(C=O)c[nH]1 + C#N (hydrogen cyanide) → N#CC(O)c1c[nH]c(CN)n1: -43, 3
- NCc1nc(Cc2ccccc2)c[nH]1 + ClCl (chlorine) → NCc1nc(C(Cl)c2ccccc2)c[nH]1 + Cl (hydrogen chloride): -118, -115
- NCc1nc(Cc2ccccc2)c[nH]1 + ClCl (chlorine) → NCc1nc(Cc2ccccc2)c(Cl)[nH]1 + Cl (hydrogen chloride): -111, -107
- NCc1nc(Cc2ccccc2)c[nH]1 + ClCl (chlorine) → NC(Cl)c1nc(Cc2ccccc2)c[nH]1 + Cl (hydrogen chloride): -132, -128
- NCc1nc(Cc2ccccc2)c[nH]1 + O[N+](=O)[O-] (nitric acid) → NCc1nc(Cc2ccccc2[N+](=O)[O-])c[nH]1 + O (water): -123, -114
- NCc1nc(F)c[nH]1 + C (methane) → CN (methylamine) + Cc1nc(F)c[nH]1: 25, 14
- NCc1nc(F)c[nH]1 + ClCl (chlorine) → NC(Cl)c1nc(F)c[nH]1 + Cl (hydrogen chloride): -131, -129
- NCc1nc(F)c[nH]1 + ClCl (chlorine) → NCc1nc(F)c(Cl)[nH]1 + Cl (hydrogen chloride): -102, -101
- NCc1nc(F)c[nH]1 + O[N+](=O)[O-] (nitric acid) → NCc1nc(F)c([N+](=O)[O-])[nH]1 + O (water): -111, -106
- NCc1nc(N)c[nH]1 + C (methane) → CN (methylamine) + Cc1nc(N)c[nH]1: 24, 13
- NCc1nc(N)c[nH]1 + ClCl (chlorine) → NCc1nc(N)c(Cl)[nH]1 + Cl (hydrogen chloride): -113, -111
- NCc1nc(N)c[nH]1 + O[N+](=O)[O-] (nitric acid) → NCc1nc(N)c([N+](=O)[O-])[nH]1 + O (water): -153, -146
- NCc1nc(N)c[nH]1 + ClCl (chlorine) → Nc1c[nH]c(C(N)Cl)n1 + Cl (hydrogen chloride): -136, -133